Enthalpies of isomers, calculated (isolated molecules, 298.15 K)

C9H14N3O3PS (±3 kJ/mol)

isomer: ΔH relative to the lowest isomer listed (kJ/mol)
CC(=O)N(C(=O)CP(C)C)c1cnsc1NO: 0
CS/C(=N\O)n1ccc(C(=O)OCP(C)C)n1: 90

C3H8N2S (±0.7 kJ/mol)

NC[C@@H]1N[C@@H]1S: 9
NC[C@@H]1N[C@H]1S: 0